# Conformers of CC#CCO/C=C/C(C)C (computed, gas phase, atoms numbered as in the SMILES, hydrogens last, ±0.1 kcal/mol)

conformer: shape, energy above the lowest (kcal/mol)
1: C3-C4-O5-C6 -72°; C4-O5-C6-C7 1°; C6-C7-C8-C9 118°, 0.00
2: C3-C4-O5-C6 -72°; C4-O5-C6-C7 1°; C6-C7-C8-C9 -119°, 0.03
3: C3-C4-O5-C6 180°; C4-O5-C6-C7 1°; C6-C7-C8-C9 -119°, 0.37
4: C3-C4-O5-C6 -73°; C4-O5-C6-C7 2°; C6-C7-C8-C9 123°, 0.69
5: C3-C4-O5-C6 67°; C4-O5-C6-C7 -170°; C6-C7-C8-C9 -120°, 1.58